Bond strengths, calculated (isolated molecules, 298.15 K, some bonds left out, ±2 kJ/mol)

O=[N+]([O-])CC(Br)c1cccs1

| bond | radicals formed | bond dissociation enthalpy (kJ/mol) |
| --- | --- | --- |
| C-Br | O=[N+]([O-])C[CH]c1cccs1 + [Br] (bromine atom) | 227 |
| C-N | O=[N+][O-] + [CH2]C(Br)c1cccs1 | 240 |
| C-C | [CH2][N+](=O)[O-] + Br[CH]c1cccs1 | 311 |
| C-H | O=[N+]([O-])C[C](Br)c1cccs1 + [H] (hydrogen atom) | 357 |
| C-H | O=[N+]([O-])[CH]C(Br)c1cccs1 + [H] (hydrogen atom) | 405 |
| C-C | O=[N+]([O-])C[CH]Br + [c]1cccs1 | 444 |
| C-H | O=[N+]([O-])CC(Br)c1[c]ccs1 + [H] (hydrogen atom) | 485 |
| C-H | O=[N+]([O-])CC(Br)c1c[c]cs1 + [H] (hydrogen atom) | 486 |
| C-H | O=[N+]([O-])CC(Br)c1cc[c]s1 + [H] (hydrogen atom) | 494 |

CC1NC(O)CCS1

| bond | radicals formed | bond dissociation enthalpy (kJ/mol) |
| --- | --- | --- |
| C-C | [CH3] (methyl radical) + OC1CCS[CH]N1 | 359 |
| C-H | C[C]1NC(O)CCS1 + [H] (hydrogen atom) | 380 |
| C-H | CC1NC(O)C[CH]S1 + [H] (hydrogen atom) | 389 |
| C-H | CC1N[C](O)CCS1 + [H] (hydrogen atom) | 393 |
| N-H | CC1[N]C(O)CCS1 + [H] (hydrogen atom) | 402 |
| C-H | CC1NC(O)[CH]CS1 + [H] (hydrogen atom) | 419 |
| C-H | [CH2]C1NC(O)CCS1 + [H] (hydrogen atom) | 428 |
| O-H | CC1NC([O])CCS1 + [H] (hydrogen atom) | 449 |